Calculated bond strengths of CCC1CCN(C#N)C(=O)C1 (gas phase, 298.15 K, ±2 kJ/mol)

| bond | radicals formed | bond dissociation enthalpy (kJ/mol) |
| --- | --- | --- |
| C-N | CCC1CC[N]C(=O)C1 + [C]#N | 483 |
| C-H | [CH2]CC1CCN(C#N)C(=O)C1 + [H] | 423 |
| C-H | CCC1[CH]CN(C#N)C(=O)C1 + [H] | 419 |
| C-H | C[CH]C1CCN(C#N)C(=O)C1 + [H] | 414 |
| C-H | CC[C]1CCN(C#N)C(=O)C1 + [H] | 407 |
| C-H | CCC1C[CH]N(C#N)C(=O)C1 + [H] | 395 |
| C-H | CCC1[CH]C(=O)N(C#N)CC1 + [H] | 390 |
| C-C | [CH3] + [CH2]C1CCN(C#N)C(=O)C1 | 376 |
| C-C | [CH2]C + N#CN1CC[CH]CC1=O | 368 |